## Reaction energies (computed, gas phase, 298.15 K, ±2 kJ/mol)

reaction: type; ΔH (kJ/mol)
O=C1CC(F)CN1S + chlorine, ClCl -> O=C1CC(F)C(Cl)N1S + hydrogen chloride, Cl: chlorination of a saturated carbon; -130
O=C1CC(F)CN1S + chlorine, ClCl -> O=C1C(Cl)C(F)CN1S + hydrogen chloride, Cl: chlorination of a saturated carbon; -99
COCC(=O)SC + chlorine, ClCl -> COCC(=O)SCCl + hydrogen chloride, Cl: chlorination of a saturated carbon; -106
COCC(=O)SC + methane, C -> dimethyl ether, COC + CSC(C)=O: exchange of groups with methane; 12
COCC(=O)SC + hydrogen peroxide, OO -> COCC(=O)S(C)=O + water, O: oxidation of the sulfur atom with hydrogen peroxide; -166
COCC(=O)SC + methane, C -> CCOC + CSC=O: exchange of groups with methane; 30
CC(=O)OCC=NCS + methane, C -> CC=NCS + methyl acetate, COC(C)=O: exchange of groups with methane; 9
CC(=O)OCC=NCS + chlorine, ClCl -> O=C(CCl)OCC=NCS + hydrogen chloride, Cl: chlorination of a saturated carbon; -97
CC(=O)OCC=NCS + hydrogen, [H][H] -> CC(=O)OCCNCS: hydrogenation of the C=N bond; -104
CC(=O)OCC=NCS + methane, C -> ethane, CC + O=COCC=NCS: exchange of groups with methane; 43